# Reaction enthalpies from bond strengths (calculated, isolated molecules, 298.15 K, bond dissociation enthalpies in kcal/mol, machine-learned potential, ±0.5 kcal/mol)

O=C(O)COS(=O)(=O)O + OO (hydrogen peroxide) → O=C(O)COO + O=S(=O)(O)O; broken O-S in O=C(O)COS(=O)(=O)O 88.1, O-O in OO (hydrogen peroxide) 50.1; formed O-O in O=C(O)COO 47.0, S-O in O=S(=O)(O)O 93.0; ΔH 138.2 - 140.0 = -1.8 kcal/mol